**Computed reaction thermochemistry (isolated molecules, 298.15 K, ±0.8 kcal/mol)**

reaction                                                                                        type                                              heat of reaction (kcal/mol)
C#Cc1cccc(C(=O)CC2CC2)c1 + methylamine, CN ⇌ C#Cc1cccc(C(CC2CC2)=NC)c1 + water, O               imine formation with methylamine                  0.6
C#Cc1cccc(C(=O)CC2CC2)c1 + chlorine, ClCl ⇌ C#Cc1cc(C(=O)CC2CC2)ccc1Cl + hydrogen chloride, Cl  chlorination of the aromatic ring                 -28.3
C#Cc1cccc(C(=O)CC2CC2)c1 + hydrogen, [H][H] ⇌ C#Cc1cccc(C(=O)CC(C)C)c1                          opening of the three-membered ring with hydrogen  -38.3
C#Cc1cccc(C(=O)CC2CC2)c1 + chlorine, ClCl ⇌ C#Cc1cccc(C(=O)CC2CC2Cl)c1 + hydrogen chloride, Cl  chlorination of a saturated carbon                -28.5
C#Cc1cccc(C(=O)CC=C)c1 + hydrogen, [H][H] ⇌ C#Cc1cccc(C(O)CC=C)c1                               hydrogenation of the C=O bond                     -14.3
C#Cc1cccc(C(=O)CC=C)c1 + hydrogen, [H][H] ⇌ C=CCC(=O)c1cccc(C=C)c1                              hydrogenation of the C#C bond to C=C              -41.1
C#Cc1cccc(C(=O)CC=C)c1 + hydrogen chloride, Cl ⇌ C#Cc1cccc(C(=O)CC(C)Cl)c1                      addition of hydrogen chloride to the C=C bond     -18.2
C#Cc1cccc(C(=O)CC=C)c1 + hydrogen chloride, Cl ⇌ C#Cc1cccc(C(=O)CCCCl)c1                        addition of hydrogen chloride to the C=C bond     -16.5
C#Cc1cccc(C(=O)CCC)c1 + methane, C ⇌ C#Cc1cccc(C(=O)CC)c1 + ethane, CC                          exchange of groups with methane                   2.6
C#Cc1cccc(C(=O)CCC)c1 + hydrogen, [H][H] ⇌ C=Cc1cccc(C(=O)CCC)c1                                hydrogenation of the C#C bond to C=C              -41.0
C#Cc1cccc(C(=O)CCC)c1 + methylamine, CN ⇌ C#Cc1cccc(C(CCC)=NC)c1 + water, O                     imine formation with methylamine                  0.4
C#Cc1cccc(C(=O)CCC)c1 + chlorine, ClCl ⇌ C#Cc1cccc(C(=O)CC(C)Cl)c1 + hydrogen chloride, Cl      chlorination of a saturated carbon                -31.2
C#Cc1cccc(C(=O)CCO)c1 + water, O ⇌ C#Cc1cccc(C(O)(O)CCO)c1                                      hydration of the carbonyl group                   -3.9
C#Cc1cccc(C(=O)CCO)c1 ⇌ C#Cc1cccc(C(=O)CC=O)c1 + hydrogen, [H][H]                               loss of hydrogen from the alcohol                 21.1
C#Cc1cccc(C(=O)CCO)c1 + hydrogen, [H][H] ⇌ C=Cc1cccc(C(=O)CCO)c1                                hydrogenation of the C#C bond to C=C              -41.2
C#Cc1cccc(C(=O)CCO)c1 + chlorine, ClCl ⇌ C#Cc1cccc(C(=O)CC(O)Cl)c1 + hydrogen chloride, Cl      chlorination of a saturated carbon                -32.9